Electron affinities of radicals, calculated (gas phase, 298.15 K, ±0.6 kcal/mol)

{"radical": "O=C([N]CC(F)(F)F)NCC(F)(F)F", "anion": "O=C([N-]CC(F)(F)F)NCC(F)(F)F", "electron_affinity_kcal_per_mol": 76.3}
{"radical": "COC1CCCC1OS([O])(=O)=O", "anion": "COC1CCCC1OS(=O)(=O)[O-]", "electron_affinity_kcal_per_mol": 112.9}
{"radical": "C=Cc1cccc(C(=O)[N]CS)c1", "anion": "C=Cc1cccc(C(=O)[N-]CS)c1", "electron_affinity_kcal_per_mol": 76.2}
{"radical": "C=Cc1cccc(C(=O)NC[S])c1", "anion": "C=Cc1cccc(C(=O)NC[S-])c1", "electron_affinity_kcal_per_mol": 60.8}
{"radical": "CC#Cc1ccc([CH]C#N)o1", "anion": "CC#Cc1ccc([CH-]C#N)o1", "electron_affinity_kcal_per_mol": 44.5}